Isomers (calculated, gas phase, 298.15 K, machine-learned potential, ±1 kJ/mol):

**C11H11ClN2O**

| isomer | enthalpy above the lowest of these (kJ/mol) |
| --- | --- |
| N#C[C@@](N)(C[C@H]1CO1)c1ccc(Cl)cc1 | 0.0 |
| N#C[C@@](N)(C[C@@H]1CO1)c1ccc(Cl)cc1 | 4.4 |

**C11H11NO3**

| isomer | enthalpy above the lowest of these (kJ/mol) |
| --- | --- |
| C=C(C)[C@@H]1C(=O)NC(=O)[C@H]1c1ccco1 | 0.0 |
| C=C(C)[C@@H]1C(=O)NC(=O)[C@@H]1c1ccco1 | 5.3 |